Reaction energies, calculated (gas phase, 298.15 K, ±0.5 to 1 kcal/mol)

reaction: ΔH (kcal/mol)
- NC(=O)c1cc(=O)cco1 + ClCl (chlorine) → NC(=O)c1cc(=O)c(Cl)co1 + Cl (hydrogen chloride): -25.6
- NC(=O)c1cc(=O)cco1 + C (methane) → Cc1cc(=O)cco1 + NC=O (formamide): 4.1
- NC(=O)c1cc(=O)cco1 + O[N+](=O)[O-] (nitric acid) → NC(=O)c1occc(=O)c1[N+](=O)[O-] + O (water): -17.2
- NC(=O)c1cc(=O)cco1 + O[N+](=O)[O-] (nitric acid) → NC(=O)c1cc(=O)c([N+](=O)[O-])co1 + O (water): -20.2
- NC(=O)c1cc(=O)cco1 + O (water) → N (ammonia) + O=C(O)c1cc(=O)cco1: 4.4
- NC(=O)c1cc(=O)cco1 + ClCl (chlorine) → NC(=O)c1occc(=O)c1Cl + Cl (hydrogen chloride): -21.4
- CSc1cccnc1OC(C)=O + C (methane) → CC (ethane) + CSc1cccnc1OC=O: 10.9
- CSc1cccnc1OC(C)=O + ClCl (chlorine) → CSc1c(Cl)ccnc1OC(C)=O + Cl (hydrogen chloride): -28.3
- CSc1cccnc1OC(C)=O + ClCl (chlorine) → CSc1ccc(Cl)nc1OC(C)=O + Cl (hydrogen chloride): -30.0
- CSc1cccnc1OC(C)=O + O (water) → CC(=O)O (acetic acid) + CSc1cccnc1O: -6.1
- CSc1cccnc1OC(C)=O + O[N+](=O)[O-] (nitric acid) → CSc1c([N+](=O)[O-])ccnc1OC(C)=O + O (water): -23.1
- CSc1cccnc1OC(C)=O + OO (hydrogen peroxide) → CC(=O)Oc1ncccc1S(C)=O + O (water): -50.3
- CSc1cccnc1OC(C)=O + ClCl (chlorine) → CC(=O)Oc1ncccc1SCCl + Cl (hydrogen chloride): -27.6
- CSc1cccnc1OC(C)=O + O[N+](=O)[O-] (nitric acid) → CSc1cc([N+](=O)[O-])cnc1OC(C)=O + O (water): -28.3
- CCc1ccc2ccc(C#N)nc2c1 + O[N+](=O)[O-] (nitric acid) → CCc1ccc2c([N+](=O)[O-])cc(C#N)nc2c1 + O (water): -23.3
- CCc1ccc2ccc(C#N)nc2c1 + ClCl (chlorine) → CCc1ccc2c(Cl)cc(C#N)nc2c1 + Cl (hydrogen chloride): -28.5
- CCc1ccc2ccc(C#N)nc2c1 + ClCl (chlorine) → N#Cc1ccc2ccc(CCCl)cc2n1 + Cl (hydrogen chloride): -28.0
- CCc1ccc2ccc(C#N)nc2c1 + ClCl (chlorine) → CC(Cl)c1ccc2ccc(C#N)nc2c1 + Cl (hydrogen chloride): -29.7
- CCc1ccc2ccc(C#N)nc2c1 + O[N+](=O)[O-] (nitric acid) → CCc1cc2nc(C#N)ccc2cc1[N+](=O)[O-] + O (water): -25.8
- CCc1ccc2ccc(C#N)nc2c1 + O (water) → CCc1ccc2ccc(C(N)=O)nc2c1: -24.4
- CCc1ccc2ccc(C#N)nc2c1 + C (methane) → C#N (hydrogen cyanide) + CCc1ccc2ccc(C)nc2c1: 4.6
- CCc1ccc2ccc(C#N)nc2c1 + ClCl (chlorine) → CCc1cc(Cl)c2ccc(C#N)nc2c1 + Cl (hydrogen chloride): -28.8
- N=COc1ccccc1 + O[N+](=O)[O-] (nitric acid) → N=COc1cccc([N+](=O)[O-])c1 + O (water): -30.1
- N=COc1ccccc1 + O[N+](=O)[O-] (nitric acid) → N=COc1ccccc1[N+](=O)[O-] + O (water): -26.5
- N=COc1ccccc1 + ClCl (chlorine) → N=COc1ccccc1Cl + Cl (hydrogen chloride): -28.4
- N=COc1ccccc1 + [H][H] (hydrogen) → NCOc1ccccc1: -20.0
- N=COc1ccccc1 + ClCl (chlorine) → N=COc1cccc(Cl)c1 + Cl (hydrogen chloride): -29.1
- CC(=O)Nc1ncccc1C=O + ClCl (chlorine) → CC(=O)Nc1nccc(Cl)c1C=O + Cl (hydrogen chloride): -26.5
- CC(=O)Nc1ncccc1C=O + C#N (hydrogen cyanide) → CC(=O)Nc1ncccc1C(O)C#N: -11.7
- CC(=O)Nc1ncccc1C=O + C (methane) → CC (ethane) + O=CNc1ncccc1C=O: 6.5
- CC(=O)Nc1ncccc1C=O + CN (methylamine) → CN=Cc1cccnc1NC(C)=O + O (water): -6.8
- CC(=O)Nc1ncccc1C=O + O[N+](=O)[O-] (nitric acid) → CC(=O)Nc1nccc([N+](=O)[O-])c1C=O + O (water): -20.9
- CC(=O)Nc1ncccc1C=O + [H][H] (hydrogen) → CC(=O)Nc1ncccc1CO: -16.2
- CC(=O)Nc1ncccc1C=O + OO (hydrogen peroxide) → CC(=O)Nc1ncccc1C(=O)O + O (water): -86.3
- CC(=O)Nc1ncccc1C=O + O[N+](=O)[O-] (nitric acid) → CC(=O)Nc1ncc([N+](=O)[O-])cc1C=O + O (water): -27.8
- C#CC1COOO1 + ClCl (chlorine) → C#CC1OOOC1Cl + Cl (hydrogen chloride): -28.3
- C#CC1COOO1 + C (methane) → C#C (acetylene) + CC1COOO1: 0.8
- C#CC1COOO1 + [H][H] (hydrogen) → C=CC1COOO1: -44.8
- C#CC1COOO1 + ClCl (chlorine) → C#CC1(Cl)COOO1 + Cl (hydrogen chloride): -28.2
- COCC=CC(=O)OCc1ccc(F)cc1 + O[N+](=O)[O-] (nitric acid) → COCC=CC(=O)OCc1ccc(F)cc1[N+](=O)[O-] + O (water): -27.4
- COCC=CC(=O)OCc1ccc(F)cc1 + Br (hydrogen bromide) → COCCC(Br)C(=O)OCc1ccc(F)cc1: -14.9
- COCC=CC(=O)OCc1ccc(F)cc1 + ClCl (chlorine) → COCC=CC(=O)OC(Cl)c1ccc(F)cc1 + Cl (hydrogen chloride): -29.9
- COCC=CC(=O)OCc1ccc(F)cc1 + ClCl (chlorine) → COCC=CC(=O)OCc1ccc(F)cc1Cl + Cl (hydrogen chloride): -28.7
- COCC=CC(=O)OCc1ccc(F)cc1 + C=CC=C (1,3-butadiene) → COCC1CC=CCC1C(=O)OCc1ccc(F)cc1: -41.2
- COCC=CC(=O)OCc1ccc(F)cc1 + O (water) → COCCC(O)C(=O)OCc1ccc(F)cc1: -10.2
- COCC=CC(=O)OCc1ccc(F)cc1 + C (methane) → CC=CC(=O)OCc1ccc(F)cc1 + COC (dimethyl ether): 3.4
- COCC=CC(=O)OCc1ccc(F)cc1 + O (water) → COCC=CC(=O)O + OCc1ccc(F)cc1: 4.6